Reaction thermochemistry, computed (gas phase, 298.15 K, from a machine-learned potential, ±0.03 eV):

reaction	reaction enthalpy (eV)
COC(=O)c1cccc(C(=O)CS)c1 + chlorine, ClCl ⇌ COC(=O)c1cc(C(=O)CS)ccc1Cl + hydrogen chloride, Cl	-1.037
COC(=O)c1cccc(C(=O)CS)c1 + hydroxylamine, NO ⇌ COC(=O)c1cccc(C(CS)=NO)c1 + water, O	-0.469
COC(=O)c1cccc(C(=O)CS)c1 + nitric acid, O[N+](=O)[O-] ⇌ COC(=O)c1ccc([N+](=O)[O-])c(C(=O)CS)c1 + water, O	-1.051
COC(=O)c1cccc(C(=O)CS)c1 + hydrogen, [H][H] ⇌ COC(=O)c1cccc(C(O)CS)c1	-0.678
C=CC=C(C(=O)C=O)c1cccs1 + bromine, BrBr ⇌ O=CC(=O)C(=CC(Br)CBr)c1cccs1	-1.029
C=CC=C(C(=O)C=O)c1cccs1 + methanol, CO ⇌ C=CC=C(C(=O)C(O)OC)c1cccs1	-0.688
C=CC=C(C(=O)C=O)c1cccs1 + methylamine, CN ⇌ C=CC=C(C(C=O)=NC)c1cccs1 + water, O	-0.109
C=CC=C(C(=O)C=O)c1cccs1 + methanol, CO ⇌ C=CC=C(c1cccs1)C(O)(C=O)OC	-0.496
O=Cc1cocc1C1CC1 + water, O ⇌ OC(O)c1cocc1C1CC1	-0.169
O=Cc1cocc1C1CC1 + hydrogen peroxide, OO ⇌ O=C(O)c1cocc1C1CC1 + water, O	-3.796
O=Cc1cocc1C1CC1 + nitric acid, O[N+](=O)[O-] ⇌ O=Cc1c(C2CC2)coc1[N+](=O)[O-] + water, O	-0.979
O=Cc1cocc1C1CC1 + hydrogen, [H][H] ⇌ CCCc1cocc1C=O	-1.604